Electron affinities of radicals (calculated, gas phase, 298.15 K, machine-learned potential, ±0.5 kcal/mol)

radical: anion; electron affinity (kcal/mol)
CCC1=C[N]C(O)=C1: CCc1c[n-]c(O)c1; 40.7
CCc1c[nH]c([O])c1: CCc1c[nH]c([O-])c1; 32.8
[O]CC=CCBr: [O-]CC=CCBr; 54.8